Calculated reaction energies (isolated molecules, 298.15 K, from a machine-learned potential, ±0.6 kcal/mol)

reaction: reaction enthalpy (kcal/mol); Gibbs energy of reaction (kcal/mol)
NCOc1ncncn1 + O[N+](=O)[O-] (nitric acid) ⇌ NCOc1ncnc([N+](=O)[O-])n1 + O (water): -22.2; -21.4
NCOc1ncncn1 + ClCl (chlorine) ⇌ NC(Cl)Oc1ncncn1 + Cl (hydrogen chloride): -28.6; -28.3
NCOc1ncncn1 + ClCl (chlorine) ⇌ NCOc1ncnc(Cl)n1 + Cl (hydrogen chloride): -29.2; -29.1